**Calculated deprotonation enthalpies (isolated molecules, 298.15 K, ±0.5 kcal/mol)**

**C=CCOC(=O)CS(C)=O**

| ion formed | atom | deprotonation enthalpy (kcal/mol) |
| --- | --- | --- |
| C=CCOC(=O)[CH-]S(C)=O | C | 347.3 |
| C=CCOC(=O)CS([CH2-])=O | C | 366.4 |

**COC(=O)C1CN(S(C)(=O)=O)CCO1**

| ion formed | atom | deprotonation enthalpy (kcal/mol) |
| --- | --- | --- |
| COC(=O)[C-]1CN(S(C)(=O)=O)CCO1 | C | 356.2 |
| [CH2-]S(=O)(=O)N1CCOC(C(=O)OC)C1 | C | 360.5 |

**COCC(=O)C=CCc1ccccc1**

| ion formed | atom | deprotonation enthalpy (kcal/mol) |
| --- | --- | --- |
| CO[CH-]C(=O)C=CCc1ccccc1 | C | 355.9 |

**C#CCOC(=O)O**

| ion formed | atom | deprotonation enthalpy (kcal/mol) |
| --- | --- | --- |
| C#CCOC(=O)[O-] | O | 334.5 |
| [C-]#CCOC(=O)O | C | 367.9 |

**C#CC1CCC(=O)C(C2CC2)C1**

| ion formed | atom | deprotonation enthalpy (kcal/mol) |
| --- | --- | --- |
| C#CC1CCC(=O)[C-](C2CC2)C1 | C | 361.5 |
| C#CC1C[CH-]C(=O)C(C2CC2)C1 | C | 363.8 |
| [C-]#CC1CCC(=O)C(C2CC2)C1 | C | 370.5 |